Bond lengths and angles (computed, isolated molecules, atoms numbered as in the SMILES, hydrogens last)

**CP(C)/C=C/C=C\C=C\C(=O)O**

{"bond": "C1-P2", "length_angstrom": 1.839}
{"bond": "P2-C3", "length_angstrom": 1.840}
{"bond": "P2-C4", "length_angstrom": 1.813}
{"bond": "C4=C5", "length_angstrom": 1.345}
{"bond": "C5-C6", "length_angstrom": 1.449}
{"bond": "C6=C7", "length_angstrom": 1.352}
{"bond": "C7-C8", "length_angstrom": 1.445}
{"bond": "C8=C9", "length_angstrom": 1.344}
{"bond": "C9-C10", "length_angstrom": 1.468}
{"bond": "C10=O11", "length_angstrom": 1.207}
{"bond": "C10-O12", "length_angstrom": 1.352}
{"bond": "C1-H13", "length_angstrom": 1.091}
{"bond": "C1-H14", "length_angstrom": 1.090}
{"bond": "C1-H15", "length_angstrom": 1.089}
{"bond": "C3-H16", "length_angstrom": 1.090}
{"bond": "C3-H17", "length_angstrom": 1.089}
{"bond": "C3-H18", "length_angstrom": 1.091}
{"bond": "C4-H19", "length_angstrom": 1.090}
{"bond": "C5-H20", "length_angstrom": 1.084}
{"bond": "C6-H21", "length_angstrom": 1.084}
{"bond": "C7-H22", "length_angstrom": 1.083}
{"bond": "C8-H23", "length_angstrom": 1.081}
{"bond": "C9-H24", "length_angstrom": 1.081}
{"bond": "O12-H25", "length_angstrom": 0.965}

{"angle": "C1-P2-C3", "value_degrees": 98.3}
{"angle": "C1-P2-C4", "value_degrees": 99.0}
{"angle": "C3-P2-C4", "value_degrees": 98.8}
{"angle": "P2-C4-C5", "value_degrees": 122.2}
{"angle": "C4-C5-C6", "value_degrees": 122.9}
{"angle": "C5-C6-C7", "value_degrees": 126.1}
{"angle": "C6-C7-C8", "value_degrees": 125.4}
{"angle": "C7-C8-C9", "value_degrees": 122.5}
{"angle": "C8-C9-C10", "value_degrees": 123.6}
{"angle": "C9-C10-O11", "value_degrees": 124.1}
{"angle": "C9-C10-O12", "value_degrees": 113.7}
{"angle": "O11-C10-O12", "value_degrees": 122.2}

**O=C(/C=C/CCO)CS**

{"bond": "O1=C2", "length_angstrom": 1.214}
{"bond": "C2-C3", "length_angstrom": 1.484}
{"bond": "C3=C4", "length_angstrom": 1.337}
{"bond": "C4-C5", "length_angstrom": 1.492}
{"bond": "C5-C6", "length_angstrom": 1.529}
{"bond": "C6-O7", "length_angstrom": 1.414}
{"bond": "C2-C8", "length_angstrom": 1.511}
{"bond": "C8-S9", "length_angstrom": 1.816}
{"bond": "C3-H10", "length_angstrom": 1.084}
{"bond": "C4-H11", "length_angstrom": 1.086}
{"bond": "C5-H12", "length_angstrom": 1.092}
{"bond": "C5-H13", "length_angstrom": 1.090}
{"bond": "C6-H14", "length_angstrom": 1.088}
{"bond": "C6-H15", "length_angstrom": 1.094}
{"bond": "O7-H16", "length_angstrom": 0.961}
{"bond": "C8-H17", "length_angstrom": 1.090}
{"bond": "C8-H18", "length_angstrom": 1.085}
{"bond": "S9-H19", "length_angstrom": 1.338}

{"angle": "O1-C2-C3", "value_degrees": 123.0}
{"angle": "O1-C2-C8", "value_degrees": 120.6}
{"angle": "C3-C2-C8", "value_degrees": 116.4}
{"angle": "C2-C3-C4", "value_degrees": 121.2}
{"angle": "C3-C4-C5", "value_degrees": 124.3}
{"angle": "C4-C5-C6", "value_degrees": 110.5}
{"angle": "C5-C6-O7", "value_degrees": 112.1}
{"angle": "C2-C8-S9", "value_degrees": 109.6}

**O=C(/C=C\CCO)CS**

{"bond": "O1=C2", "length_angstrom": 1.221}
{"bond": "C2-C3", "length_angstrom": 1.475}
{"bond": "C3=C4", "length_angstrom": 1.341}
{"bond": "C4-C5", "length_angstrom": 1.494}
{"bond": "C5-C6", "length_angstrom": 1.530}
{"bond": "C6-O7", "length_angstrom": 1.409}
{"bond": "C2-C8", "length_angstrom": 1.511}
{"bond": "C8-S9", "length_angstrom": 1.815}
{"bond": "C3-H10", "length_angstrom": 1.082}
{"bond": "C4-H11", "length_angstrom": 1.085}
{"bond": "C5-H12", "length_angstrom": 1.092}
{"bond": "C5-H13", "length_angstrom": 1.089}
{"bond": "C6-H14", "length_angstrom": 1.094}
{"bond": "C6-H15", "length_angstrom": 1.091}
{"bond": "O7-H16", "length_angstrom": 0.965}
{"bond": "C8-H17", "length_angstrom": 1.089}
{"bond": "C8-H18", "length_angstrom": 1.085}
{"bond": "S9-H19", "length_angstrom": 1.338}

{"angle": "O1-C2-C3", "value_degrees": 124.2}
{"angle": "O1-C2-C8", "value_degrees": 119.4}
{"angle": "C3-C2-C8", "value_degrees": 116.4}
{"angle": "C2-C3-C4", "value_degrees": 124.8}
{"angle": "C3-C4-C5", "value_degrees": 127.3}
{"angle": "C4-C5-C6", "value_degrees": 112.2}
{"angle": "C5-C6-O7", "value_degrees": 112.8}
{"angle": "C2-C8-S9", "value_degrees": 109.4}